# Calculated reaction energies (gas phase, 298.15 K, machine-learned potential, ±0.8 kcal/mol)

| reaction | type | heat of reaction (kcal/mol) | Gibbs energy of reaction (kcal/mol) |
| --- | --- | --- | --- |
| CSCOC(=O)n1cnnc1NN + O[N+](=O)[O-] = CSCOC(=O)n1c(NN)nnc1[N+](=O)[O-] + O | nitration of the aromatic ring with nitric acid | -17.1 | -15.7 |
| CSCOC(=O)n1cnnc1NN + ClCl = CSCOC(=O)n1c(Cl)nnc1NN + Cl | chlorination of the aromatic ring | -22.1 | -21.5 |
| CSCOC(=O)n1cnnc1NN + ClCl = NNc1nncn1C(=O)OCSCCl + Cl | chlorination of a saturated carbon | -26.0 | -24.9 |
| CSCOC(=O)n1cnnc1NN + OO = CS(=O)COC(=O)n1cnnc1NN + O | oxidation of the sulfur atom with hydrogen peroxide | -48.2 | -46.3 |
| CC(C)CC(=O)c1cccc(-c2ccccc2)c1 + O = CC(C)CC(O)(O)c1cccc(-c2ccccc2)c1 | hydration of the carbonyl group | -2.1 | 9.9 |
| CC(C)CC(=O)c1cccc(-c2ccccc2)c1 + CN = CN=C(CC(C)C)c1cccc(-c2ccccc2)c1 + O | imine formation with methylamine | 0.3 | 1.8 |
| CC(C)CC(=O)c1cccc(-c2ccccc2)c1 + C = CCC + CCC(=O)c1cccc(-c2ccccc2)c1 | exchange of groups with methane | 4.2 | 1.9 |
| CC(C)CC(=O)c1cccc(-c2ccccc2)c1 + C = CC(C)CC=O + Cc1cccc(-c2ccccc2)c1 | exchange of groups with methane | 10.3 | 6.7 |
| COC1CN(C(C)=O)CCO1 + ClCl = COC1(Cl)CN(C(C)=O)CCO1 + Cl | chlorination of a saturated carbon | -35.0 | -34.1 |
| COC1CN(C(C)=O)CCO1 + ClCl = COC1OCCN(C(C)=O)C1Cl + Cl | chlorination of a saturated carbon | -31.0 | -30.7 |
| COC1CN(C(C)=O)CCO1 + C = CC + COC1CN(C=O)CCO1 | exchange of groups with methane | 7.2 | 6.2 |
| CC(=O)c1cscc1C(C)(C)C + [H][H] = CC(O)c1cscc1C(C)(C)C | hydrogenation of the C=O bond | -12.2 | -3.7 |
| CC(=O)c1cscc1C(C)(C)C + ClCl = CC(=O)c1cscc1C(C)(C)CCl + Cl | chlorination of a saturated carbon | -29.7 | -29.1 |
| CC(=O)c1cscc1C(C)(C)C + O = CC(C)(C)c1cscc1C(C)(O)O | hydration of the carbonyl group | 0.0 | 12.0 |
| CC(=O)c1cscc1C(C)(C)C + O[N+](=O)[O-] = CC(=O)c1csc([N+](=O)[O-])c1C(C)(C)C + O | nitration of the aromatic ring with nitric acid | -16.8 | -16.2 |